Calculated tautomers (gas phase, 298.15 K, ±1.7 kJ/mol)

tautomer A: tautomer B, ΔH (A to B) (kJ/mol), ΔG (A to B) (kJ/mol), B at equilibrium (%)
CC(=O)N=CC(S)=CO: CC(=O)NCC(S)=C=O, 1, -5, 89
C=C(O)NCC(S)=C=O: CC(=O)NCC(S)=C=O, -105, -107, >99
CC(O)=NC=C(S)C=O: CC(=O)NCC(S)=C=O, -8, -13, >99
CC(O)=NCC(=S)C=O: CC(=O)NCC(S)=C=O, -53, -61, >99
CC(=O)OC(=C=O)CC(=N)O: CC(=O)OC(=C=O)CC(N)=O, -50, -51, >99
C=C(O)OC(=C=O)CC(=N)O: CC(=O)OC(=C=O)CC(N)=O, -160, -162, >99
CC(=O)OC(=C=O)C=C(N)O: CC(=O)OC(=C=O)CC(N)=O, -58, -61, >99
C=C(O)OC(=C=O)C=C(N)O: CC(=O)OC(=C=O)CC(N)=O, -188, -192, >99
C=C(O)OC(=C=O)CO: CC(=O)OC(=C=O)CO, -109, -112, >99
C=C(O)OC(C)=C=O: CC(=O)OC(C)=C=O, -103, -105, >99
C=C(O)OCC=C=O: CC(=O)OCC=C=O, -114, -114, >99
C=C(O)OCC#CO: CC(=O)OCC=C=O, -248, -247, >99
CC(=O)OCC#CO: CC(=O)OCC=C=O, -139, -135, >99
CC(C)(C)CC#CO: CC(C)(C)CC=C=O, -123, -119, >99